Enthalpies of homolysis (computed, isolated molecules, 298.15 K, ±0.5 kcal/mol)

C=CCC(=O)NCC#N

bond	radicals formed	enthalpy of homolysis (kcal/mol)
C-C	vinyl radical ([CH]=C) + [CH2]C(=O)NCC#N	97.7
C-C	allyl radical ([CH2]C=C) + N#CCN[C]=O	75.2
C-N	C=CC[C]=O + N#CC[NH]	97.4
C-N	C=CCC([NH])=O + [CH2]C#N	86.8
C-C	[CH2]NC(=O)CC=C + [C]#N	110.1
C-H	[CH]=CCC(=O)NCC#N + hydrogen atom ([H])	111.6
C-H	C=[C]CC(=O)NCC#N + hydrogen atom ([H])	108.3
C-H	C=C[CH]C(=O)NCC#N + hydrogen atom ([H])	84.4
N-H	C=CCC(=O)[N]CC#N + hydrogen atom ([H])	109.9
C-H	C=CCC(=O)N[CH]C#N + hydrogen atom ([H])	84.4

C=CCC(=O)OCC#N

bond	radicals formed	enthalpy of homolysis (kcal/mol)
C-C	vinyl radical ([CH]=C) + [CH2]C(=O)OCC#N	96.3
C-C	allyl radical ([CH2]C=C) + N#CCO[C]=O	80.6
C-O	C=CC[C]=O + N#CC[O]	100.1
C-O	C=CCC([O])=O + [CH2]C#N	76.8
C-C	[CH2]OC(=O)CC=C + [C]#N	114.4
C-H	[CH]=CCC(=O)OCC#N + hydrogen atom ([H])	111.5
C-H	C=[C]CC(=O)OCC#N + hydrogen atom ([H])	109.2
C-H	C=C[CH]C(=O)OCC#N + hydrogen atom ([H])	81.3
C-H	C=CCC(=O)O[CH]C#N + hydrogen atom ([H])	90.5